# Computed conformers of CN(c1nccnn1)[C@@]12CCCCC[C@H]1SCC2 (isolated molecules, atoms numbered as in the SMILES, hydrogens last, ±0.1 kcal/mol)

| conformer | shape | energy above the lowest (kcal/mol) |
| --- | --- | --- |
| 1 | C1-N2-C3-N4 19°; C1-N2-C9-C10 -144° | 0.00 |
| 2 | C1-N2-C3-N4 14°; C1-N2-C9-C10 -136° | 0.08 |
| 3 | C1-N2-C3-N4 17°; C1-N2-C9-C10 -139° | 3.22 |
| 4 | C1-N2-C3-N4 -177°; C1-N2-C9-C10 -120° | 3.85 |